Electron affinities of radicals (computed, gas phase, 298.15 K, machine-learned potential, ±2 kJ/mol):

radical: anion; electron affinity (kJ/mol)
C#CCC[C](C#N)c1ccc(N)cc1: C#CCC[C-](C#N)c1ccc(N)cc1; 169.0
C#CCCC(C#N)c1ccc([NH])cc1: C#CCCC(C#N)c1ccc([NH-])cc1; 197.4
[C]#CCCC(C#N)c1ccc(N)cc1: [C-]#CCCC(C#N)c1ccc(N)cc1; 327.1